Distorted molecules: calculated positions (Å) and forces (kJ/mol/Å, ±0.9); atoms in the order of the SMILES, hydrogens last

OCc1ccc([SiH3])[nH]1

Energy above the relaxed shape: 446.4 kJ/mol

atom x y z Fx Fy Fz
O1 0.108 -2.775 1.402 -311.8 -293.6 -248.3
C2 0.979 -1.772 1.484 -180.9 463.4 231.7
C3 0.902 -0.615 0.540 -354.7 292.7 -348.5
C4 1.659 0.037 -0.603 -961.6 39.6 475.2
C5 0.772 1.013 -1.185 -500.6 -897.6 970.6
C6 -0.572 0.993 -0.501 304.9 150.6 -365.6
Si7 -2.049 1.960 -0.978 200.3 218.7 -69.9
N8 -0.632 0.051 0.367 578.1 -380.8 245.5
H9 0.101 -3.108 0.455 -10.3 52.7 173.5
H10 0.848 -1.392 2.569 81.6 -52.9 -155.1
H11 1.848 -2.139 1.238 540.0 -164.0 -14.2
H12 2.545 -0.312 -0.710 567.6 -139.6 -135.7
H13 1.088 1.612 -1.753 363.7 835.6 -805.4
H14 -1.621 3.463 -0.732 -68.2 -125.6 -42.0
H15 -2.255 1.691 -2.420 -50.7 13.8 22.8
H16 -3.000 1.609 -0.005 -137.4 -38.6 62.0
H17 -1.323 -0.256 1.017 -59.9 25.7 3.5

CC(C)[C@H](O)CC(=O)CCC#N

Energy above the relaxed shape: 328.0 kJ/mol

atom x y z Fx Fy Fz
C1 0.935 2.327 -1.762 43.0 22.5 128.7
C2 0.247 2.506 -0.394 -14.0 -686.6 -63.8
C3 0.801 3.457 0.415 560.8 574.9 313.0
C4 0.500 1.051 0.459 -507.0 198.5 -302.1
O5 1.796 0.838 0.564 234.1 174.6 -161.4
C6 -0.349 -0.024 -0.257 115.7 -223.5 73.5
C7 -0.306 -1.476 0.576 90.2 670.3 -297.4
O8 0.378 -1.606 1.518 172.6 -58.1 266.6
C9 -1.083 -2.407 -0.062 -288.0 -564.5 158.8
C10 -0.926 -3.755 0.741 -194.0 52.5 242.5
C11 -1.798 -4.842 0.241 618.9 596.3 352.6
N12 -2.588 -5.439 -0.223 -603.9 -510.3 -355.0
H13 0.770 3.280 -2.186 45.7 112.7 -103.1
H14 2.040 2.047 -1.740 -159.9 38.4 18.5
H15 0.343 1.660 -2.336 -13.9 -86.2 -63.9
H16 -0.840 2.651 -0.508 33.8 -22.3 -7.7
H17 1.991 3.502 0.653 -215.5 -127.8 -94.3
H18 0.495 3.610 1.445 -94.9 -13.2 -13.4
H19 0.839 4.416 -0.104 -70.4 55.3 19.9
H20 -0.008 1.158 1.380 -27.0 48.8 145.2
H21 1.910 0.079 1.046 67.1 -272.8 180.6
H22 0.117 -0.318 -1.221 -27.9 25.8 28.8
H23 -1.407 0.227 -0.446 51.6 18.2 21.7
H24 -0.905 -2.709 -1.029 84.7 33.5 -235.7
H25 -2.123 -2.160 -0.015 -67.1 51.6 -5.2
H26 0.092 -4.034 0.730 98.1 -42.0 7.5
H27 -1.214 -3.534 1.890 67.3 -66.6 -254.5